Reaction enthalpies from bond strengths (computed, gas phase, 298.15 K, bond dissociation enthalpies in kJ/mol, from a machine-learned potential, ±2 kJ/mol)

CC(C)(C)CC(N)CC(F)(F)F + hydrogen, [H][H] -> CC(C)(C)CCCC(F)(F)F + ammonia, N
Broken: C-N in CC(C)(C)CC(N)CC(F)(F)F 349, H-H in hydrogen, [H][H] 435
Formed: C-H in CC(C)(C)CCCC(F)(F)F 414, N-H in ammonia, N 449
ΔH = 784 - 863 = -79 kJ/mol

O=Cc1cc(CO)on1 + hydrogen chloride, Cl -> O=Cc1cc(C(O)Cl)on1 + hydrogen, [H][H]
Broken: C-H in O=Cc1cc(CO)on1 350, Cl-H in hydrogen chloride, Cl 431
Formed: C-Cl in O=Cc1cc(C(O)Cl)on1 287, H-H in hydrogen, [H][H] 435
ΔH = 781 - 722 = 59 kJ/mol